## Isomers of C6H10O3Si (calculated, isolated molecules, 298.15 K, ±0.2 kcal/mol)

isomer	enthalpy above the lowest of these (kcal/mol)
C=CO[C@H](/C=C\[SiH3])C(=O)O	1.1
C=CO[C@H](/C=C/[SiH3])C(=O)O	0.0